## Enthalpies of homolysis, calculated (gas phase, 298.15 K, some bonds left out, machine-learned potential, ±2 kJ/mol)

### O=CCC#Cc1ccco1

bond: radicals formed | enthalpy of homolysis (kJ/mol)
C-C: [CH]=O + [CH2]C#Cc1ccco1 | 280
C-H: O=C[CH]C#Cc1ccco1 + [H] | 329
C-H: O=[C]CC#Cc1ccco1 + [H] | 377
C-C: [CH2]C=O + [C]#Cc1ccco1 | 455
C-H: O=CCC#Cc1cc[c]o1 + [H] | 501
C-H: O=CCC#Cc1c[c]co1 + [H] | 502
C-H: O=CCC#Cc1[c]cco1 + [H] | 504
C-C: [C]#CCC=O + [c]1ccco1 | 616

### C=CCCSC(=O)CCC(=O)O

C-C: [CH2]C=C + [CH2]SC(=O)CCC(=O)O | 293
C-S: C=CCC[S] + O=[C]CCC(=O)O | 323
C-S: [CH2]CC=C + O=C(O)CCC(=O)[S] | 329
C-C: [CH2]C(=O)SCCC=C + [CH2]C(=O)O | 343
C-C: C=CCCS[C]=O + [CH2]CC(=O)O | 350
C-H: C=C[CH]CSC(=O)CCC(=O)O + [H] | 358
C-C: [CH2]CC(=O)SCCC=C + O=[C]O | 393
C-H: C=CCCSC(=O)[CH]CC(=O)O + [H] | 393
C-H: C=CC[CH]SC(=O)CCC(=O)O + [H] | 400
C-H: C=CCCSC(=O)C[CH]C(=O)O + [H] | 400
C-C: [CH]=C + [CH2]CSC(=O)CCC(=O)O | 418
C-H: C=[C]CCSC(=O)CCC(=O)O + [H] | 454
C-O: C=CCCSC(=O)CC[C]=O + [OH] | 460
O-H: C=CCCSC(=O)CCC([O])=O + [H] | 461
C-H: [CH]=CCCSC(=O)CCC(=O)O + [H] | 465

### CC(C)(C)CNc1cccc(C(=O)O)c1

C-N: [CH2]C(C)(C)C + [NH]c1cccc(C(=O)O)c1 | 313
C-C: C[C](C)C + [CH2]Nc1cccc(C(=O)O)c1 | 327
C-C: [CH3] + C[C](C)CNc1cccc(C(=O)O)c1 | 367
N-H: CC(C)(C)C[N]c1cccc(C(=O)O)c1 + [H] | 368
C-H: CC(C)(C)[CH]Nc1cccc(C(=O)O)c1 + [H] | 383
C-N: CC(C)(C)C[NH] + O=C(O)c1c[c]ccc1 | 420
C-H: [CH2]C(C)(C)CNc1cccc(C(=O)O)c1 + [H] | 424
C-C: CC(C)(C)CNc1c[c]ccc1 + O=[C]O | 448
O-H: CC(C)(C)CNc1cccc(C([O])=O)c1 + [H] | 456
C-O: CC(C)(C)CNc1cccc([C]=O)c1 + [OH] | 457
C-H: CC(C)(C)CNc1[c]ccc(C(=O)O)c1 + [H] | 470
C-H: CC(C)(C)CNc1c[c]cc(C(=O)O)c1 + [H] | 471
C-H: CC(C)(C)CNc1[c]c(C(=O)O)ccc1 + [H] | 474
C-H: CC(C)(C)CNc1cc[c]c(C(=O)O)c1 + [H] | 480

### C=CC1CCCCC1C=O

C-C: C=CC1[CH]CCCC1 + [CH]=O | 346
C-H: C=C[C]1CCCCC1C=O + [H] | 350
C-H: C=CC1CCCC[C]1C=O + [H] | 371
C-H: C=CC1CCCCC1[C]=O + [H] | 372
C-H: C=CC1C[CH]CCC1C=O + [H] | 415
C-H: C=CC1CC[CH]CC1C=O + [H] | 415
C-H: C=CC1[CH]CCCC1C=O + [H] | 416
C-H: C=CC1CCC[CH]C1C=O + [H] | 416
C-C: [CH]=C + O=CC1[CH]CCCC1 | 417
C-H: C=[C]C1CCCCC1C=O + [H] | 451
C-H: [CH]=CC1CCCCC1C=O + [H] | 465

### C=CC(CC(=O)O)CC(C=C)c1ccccc1

C-C: [CH2]C(C=C)CC(=O)O + C=C[CH]c1ccccc1 | 286
C-C: C=C[CH]CC(C=C)c1ccccc1 + [CH2]C(=O)O | 301
C-C: C=C[CH]CC(=O)O + [CH2]C(C=C)c1ccccc1 | 317
C-H: C=C[C](CC(C=C)CC(=O)O)c1ccccc1 + [H] | 329
C-H: C=C[C](CC(=O)O)CC(C=C)c1ccccc1 + [H] | 355
C-C: C=CC(C[CH]c1ccccc1)CC(=O)O + [CH]=C | 364
C-C: C=C[CH]CC(C=C)CC(=O)O + [c]1ccccc1 | 368
C-C: [CH2]C(C=C)CC(C=C)c1ccccc1 + O=[C]O | 389
C-H: C=CC([CH]C(=O)O)CC(C=C)c1ccccc1 + [H] | 395
C-H: C=CC([CH]C(C=C)c1ccccc1)CC(=O)O + [H] | 417
C-C: [CH]=C + C=CC(C[CH]CC(=O)O)c1ccccc1 | 418
C-H: C=[C]C(CC(=O)O)CC(C=C)c1ccccc1 + [H] | 449
C-H: C=[C]C(CC(C=C)CC(=O)O)c1ccccc1 + [H] | 451
O-H: C=CC(CC([O])=O)CC(C=C)c1ccccc1 + [H] | 455
C-O: C=CC(C[C]=O)CC(C=C)c1ccccc1 + [OH] | 457
C-H: [CH]=CC(CC(C=C)CC(=O)O)c1ccccc1 + [H] | 463
C-H: [CH]=CC(CC(=O)O)CC(C=C)c1ccccc1 + [H] | 464
C-H: C=CC(CC(=O)O)CC(C=C)c1[c]cccc1 + [H] | 469
C-H: C=CC(CC(=O)O)CC(C=C)c1c[c]ccc1 + [H] | 470
C-H: C=CC(CC(=O)O)CC(C=C)c1cc[c]cc1 + [H] | 472

### C=CC(C=C)SC=CC(C)(C)C

C-S: C=C[CH]C=C + CC(C)(C)C=C[S] | 176
C-C: C=CC(C=C)SC=C[C](C)C + [CH3] | 298
C-H: C=C[C](C=C)SC=CC(C)(C)C + [H] | 311
C-C: [CH]=C + C=C[CH]SC=CC(C)(C)C | 343
C-S: C=CC([S])C=C + [CH]=CC(C)(C)C | 360
C-C: [CH]=CSC(C=C)C=C + C[C](C)C | 411
C-H: [CH2]C(C)(C)C=CSC(C=C)C=C + [H] | 427
C-H: C=CC(C=C)S[C]=CC(C)(C)C + [H] | 430
C-H: C=CC(C=C)SC=[C]C(C)(C)C + [H] | 452
C-H: C=[C]C(C=C)SC=CC(C)(C)C + [H] | 453
C-H: [CH]=CC(C=C)SC=CC(C)(C)C + [H] | 467

### C#CCC1C=C1N(C)C

C-N: C#CCC1C=C1[N]C + [CH3] | 296
C-C: C#C[CH2] + CN(C)C1=C[CH]1 | 313
C-H: C#C[CH]C1C=C1N(C)C + [H] | 361
C-H: C#CC[C]1C=C1N(C)C + [H] | 396
C-N: C#CCC1[C]=C1 + C[N]C | 405
C-H: C#CCC1[C]=C1N(C)C + [H] | 462
C-C: [C]#C + [CH2]C1C=C1N(C)C | 511
C-H: [C]#CCC1C=C1N(C)C + [H] | 555

### COc1cccc(Cc2ccccc2)c1C(N)=O

C-O: [CH3] + NC(=O)c1c([O])cccc1Cc1ccccc1 | 261
C-H: COc1cccc([CH]c2ccccc2)c1C(N)=O + [H] | 356
C-C: COc1ccc[c]c1C(N)=O + [CH2]c1ccccc1 | 381
C-C: [CH2]c1cccc(OC)c1C(N)=O + [c]1ccccc1 | 386
C-H: [CH2]Oc1cccc(Cc2ccccc2)c1C(N)=O + [H] | 409
C-N: COc1cccc(Cc2ccccc2)c1[C]=O + [NH2] | 413
C-C: COc1[c]c(Cc2ccccc2)ccc1 + N[C]=O | 415
C-O: C[O] + NC(=O)c1[c]cccc1Cc1ccccc1 | 418
C-H: COc1cccc(Cc2c[c]ccc2)c1C(N)=O + [H] | 470
C-H: COc1[c]ccc(Cc2ccccc2)c1C(N)=O + [H] | 470
C-H: COc1c[c]cc(Cc2ccccc2)c1C(N)=O + [H] | 471
C-H: COc1cccc(Cc2cc[c]cc2)c1C(N)=O + [H] | 471
N-H: COc1cccc(Cc2ccccc2)c1C([NH])=O + [H] | 472
C-H: COc1cccc(Cc2[c]cccc2)c1C(N)=O + [H] | 475
C-H: COc1cc[c]c(Cc2ccccc2)c1C(N)=O + [H] | 475